Deprotonation enthalpies of CC(=O)Oc1ccc(Br)nc1, computed (isolated molecules, 298.15 K, ±0.02 eV)

ion formed: atom, deprotonation enthalpy (eV)
[CH2-]C(=O)Oc1ccc(Br)nc1: C, 15.338